## Calculated conformers (isolated molecules, atoms numbered as in the SMILES, hydrogens last, ±0.4 kJ/mol)

### C(=N\c1ncc[nH]1)/c1ncn[nH]1

conformer,shape,relative energy (kJ/mol)
1,C1-N2-C3-N4 0°; N2-C1-C8-N9 -180°,0.00
2,C1-N2-C3-N4 0°; N2-C1-C8-N9 0°,18.01

### C(=N/c1nccc2cocc12)/[C@H]1CCC[C@H]2NCC[C@H]2C1

conformer,shape,relative energy (kJ/mol)
1,C1-N2-C3-N4 55°; N2-C1-C12-C13 136°,0.00
2,C1-N2-C3-N4 -62°; N2-C1-C12-C13 106°,0.61
3,C1-N2-C3-N4 -59°; N2-C1-C12-C13 106°,0.67
4,C1-N2-C3-N4 -59°; N2-C1-C12-C13 104°,9.33
5,C1-N2-C3-N4 -67°; N2-C1-C12-C13 155°,13.01

### C(=N/c1nccc2cocc12)/[C@H]1CCC[C@H]2NCC[C@@H]2C1

conformer,shape,relative energy (kJ/mol)
1,C1-N2-C3-N4 -59°; N2-C1-C12-C13 102°,0.00
2,C1-N2-C3-N4 58°; N2-C1-C12-C13 131°,1.28
3,C1-N2-C3-N4 -63°; N2-C1-C12-C13 -36°,6.90

### C(=N/c1nccc2cocc12)/[C@H]1CCC[C@@H]2NCC[C@H]2C1

conformer,shape,relative energy (kJ/mol)
1,C1-N2-C3-N4 -62°; N2-C1-C12-C13 105°,0.00
2,C1-N2-C3-N4 -58°; N2-C1-C12-C13 101°,2.07
3,C1-N2-C3-N4 62°; N2-C1-C12-C13 132°,2.15
4,C1-N2-C3-N4 -57°; N2-C1-C12-C13 105°,4.07
5,C1-N2-C3-N4 -71°; N2-C1-C12-C13 136°,5.32

### C(=N\c1nccc2cocc12)/[C@H]1CCC[C@H]2NCC[C@H]2C1

conformer,shape,relative energy (kJ/mol)
1,C1-N2-C3-N4 38°; N2-C1-C12-C13 -124°,0.00
2,C1-N2-C3-N4 -39°; N2-C1-C12-C13 -119°,0.28
3,C1-N2-C3-N4 40°; N2-C1-C12-C13 -5°,0.33
4,C1-N2-C3-N4 -39°; N2-C1-C12-C13 115°,0.54
5,C1-N2-C3-N4 37°; N2-C1-C12-C13 109°,0.80

### C(=N/c1ncccn1)/c1nccs1

conformer,shape,relative energy (kJ/mol)
1,C1-N2-C3-N4 -93°; N2-C1-C9-N10 178°,0.00
2,C1-N2-C3-N4 -92°; N2-C1-C9-N10 0°,5.72